Electron affinities of radicals (calculated, isolated molecules, 298.15 K, ±0.4 kcal/mol)

radical: anion; electron affinity (kcal/mol)
CP(C)C=CC[O]: CP(C)C=CC[O-]; 52.7
[CH2]S(=O)(=O)C=CCC#N: [CH2-]S(=O)(=O)C=CCC#N; 61.5
CS(=O)(=O)C=C[CH]C#N: CS(=O)(=O)C=C[CH-]C#N; 67.2
[CH2]S(=O)(=O)C=CCl: [CH2-]S(=O)(=O)C=CCl; 60.4
[CH2]S(=O)(=O)C=CF: [CH2-]S(=O)(=O)C=CF; 57.9
[CH2]S(=O)(=O)C=CN: [CH2-]S(=O)(=O)C=CN; 48.1
CS(=O)(=O)C=C[NH]: CS(=O)(=O)C=C[NH-]; 63.0
[CH2]S(=O)(=O)C=CO: [CH2-]S(=O)(=O)C=CO; 57.0
CS(=O)(=O)C=C[O]: CS(=O)(=O)C=C[O-]; 76.7
[CH2]S(=O)(=O)C=CON=O: [CH2-]S(=O)(=O)C=CON=O; 58.2
[CH2]S(=O)(=O)C=COO: [CH2-]S(=O)(=O)C=COO; 58.9
CS(=O)(=O)C=CO[O]: CS(=O)(=O)C=CO[O-]; 66.0
[CH2]S(=O)(=O)C=CS: [CH2-]S(=O)(=O)C=CS; 58.3
CS(=O)(=O)C=C[S]: CS(=O)(=O)C=C[S-]; 74.9
[CH2]S(=O)(=O)OC=CN: [CH2-]S(=O)(=O)OC=CN; 59.3
CS(=O)(=O)OC=C[NH]: CS(=O)(=O)OC=C[NH-]; 42.9
[CH2]S(=O)C=CC(=O)O: [CH2-]S(=O)C=CC(=O)O; 63.2
CS(=O)C=CC([O])=O: CS(=O)C=CC(=O)[O-]; 92.3